# Calculated proton affinities of [O-][O+]=CF (isolated molecules, 298.15 K, machine-learned potential, ±1.6 kJ/mol)

| ion formed | atom | proton affinity (kJ/mol) |
| --- | --- | --- |
| [O-][OH+2]=CF | O | 512 |